## Conformers (calculated, gas phase, atoms numbered as in the SMILES, hydrogens last, from a machine-learned potential, ±0.4 kJ/mol)

### Cc1ccc(/C=N/c2nnc(S(=O)(=O)C3(C)CCCCC3)o2)cc1

conformer  shape                                                                                                                    ΔE (kJ/mol)
1          C4-C5-C6-N7 1°; C6-N7-C8-N9 25°; N10-C11-S12-O13 -32°; C11-S12-C15-C16 -68°; S12 on C15 equatorial; C16 on C15 axial     0.00
2          C4-C5-C6-N7 2°; C6-N7-C8-N9 -15°; N10-C11-S12-O13 167°; C11-S12-C15-C16 -173°; S12 on C15 equatorial; C16 on C15 axial   0.65
3          C4-C5-C6-N7 -180°; C6-N7-C8-N9 24°; N10-C11-S12-O13 -33°; C11-S12-C15-C16 175°; S12 on C15 equatorial; C16 on C15 axial  0.66
4          C4-C5-C6-N7 1°; C6-N7-C8-N9 25°; N10-C11-S12-O13 -160°; C11-S12-C15-C16 57°; S12 on C15 equatorial; C16 on C15 axial     0.84
5          C4-C5-C6-N7 0°; C6-N7-C8-N9 174°; N10-C11-S12-O13 -39°; C11-S12-C15-C16 56°; S12 on C15 equatorial; C16 on C15 axial     4.15

### Cc1ccc(/C=N\c2nnc(S(=O)(=O)C3(C)CCCCC3)o2)cc1

conformer  shape                                                                                                                    ΔE (kJ/mol)
1          C4-C5-C6-N7 37°; C6-N7-C8-N9 -117°; N10-C11-S12-O13 -13°; C11-S12-C15-C16 -59°; S12 on C15 equatorial; C16 on C15 axial  0.00
2          C4-C5-C6-N7 163°; C6-N7-C8-N9 115°; N10-C11-S12-O13 -37°; C11-S12-C15-C16 -69°; S12 on C15 equatorial; C16 on C15 axial  3.59
3          C4-C5-C6-N7 -19°; C6-N7-C8-N9 116°; N10-C11-S12-O13 -40°; C11-S12-C15-C16 56°; S12 on C15 equatorial; C16 on C15 axial   3.95
4          C4-C5-C6-N7 18°; C6-N7-C8-N9 -114°; N10-C11-S12-O13 40°; C11-S12-C15-C16 -56°; S12 on C15 equatorial; C16 on C15 axial   4.04
5          C4-C5-C6-N7 -151°; C6-N7-C8-N9 67°; N10-C11-S12-O13 167°; C11-S12-C15-C16 69°; S12 on C15 equatorial; C16 on C15 axial   6.75

### CCO[C@@H]1CCCCCC[C@@H]1C(C)(C)C

conformer  shape                                                       ΔE (kJ/mol)
1          C1-C2-O3-C4 -169°; C2-O3-C4-C5 -64°; C10-C11-C12-C13 65°    0.00
2          C1-C2-O3-C4 -163°; C2-O3-C4-C5 -71°; C10-C11-C12-C13 -175°  1.49
3          C1-C2-O3-C4 -63°; C2-O3-C4-C5 -60°; C10-C11-C12-C13 -56°    5.36
4          C1-C2-O3-C4 -167°; C2-O3-C4-C5 -69°; C10-C11-C12-C13 -177°  6.04
5          C1-C2-O3-C4 -176°; C2-O3-C4-C5 -70°; C10-C11-C12-C13 163°   6.72

### CCO[C@@H]1CCCCCC[C@H]1C(C)(C)C

conformer  shape                                                      ΔE (kJ/mol)
1          C1-C2-O3-C4 179°; C2-O3-C4-C5 -76°; C10-C11-C12-C13 83°    0.00
2          C1-C2-O3-C4 179°; C2-O3-C4-C5 -85°; C10-C11-C12-C13 171°   0.21
3          C1-C2-O3-C4 179°; C2-O3-C4-C5 -133°; C10-C11-C12-C13 -61°  0.44
4          C1-C2-O3-C4 -82°; C2-O3-C4-C5 -93°; C10-C11-C12-C13 180°   2.52
5          C1-C2-O3-C4 175°; C2-O3-C4-C5 -82°; C10-C11-C12-C13 179°   3.81

### C[C@@H]1C[C@@H](COC[C@H](O)C#CC(F)(F)F)SCC[C@H]1/C=N\O

conformer  shape                                                                                                                      ΔE (kJ/mol)
1          C3-C4-C5-O6 69°; C4-C5-O6-C7 160°; C5-O6-C7-C8 -84°; O6-C7-C8-O9 -57°; C7-C8-O9-H35 57°                                    0.00
2          C3-C4-C5-O6 -63°; C4-C5-O6-C7 179°; C5-O6-C7-C8 -175°; O6-C7-C8-O9 -172°; C7-C8-O9-H35 -173°                               3.49
3          C3-C4-C5-O6 -65°; C4-C5-O6-C7 -180°; C5-O6-C7-C8 173°; O6-C7-C8-O9 -58°; C7-C8-O9-H35 46°; hydrogen bond O9-H···O6 2.23 Å  3.56
4          C3-C4-C5-O6 -53°; C4-C5-O6-C7 -82°; C5-O6-C7-C8 171°; O6-C7-C8-O9 55°; C7-C8-O9-H35 -48°; hydrogen bond O9-H···O6 2.23 Å   4.14
5          C3-C4-C5-O6 -64°; C4-C5-O6-C7 157°; C5-O6-C7-C8 85°; O6-C7-C8-O9 48°; C7-C8-O9-H35 -38°; hydrogen bond O9-H···O6 2.19 Å    10.11

### CC(C)(C)CC(=O)SCS

conformer  shape                                                                                       ΔE (kJ/mol)
1          C1-C2-C5-C6 56°; C2-C5-C6-O7 72°; C5-C6-S8-C9 177°; C6-S8-C9-S10 -75°; S8-C9-S10-H24 74°    0.00
2          C1-C2-C5-C6 -66°; C2-C5-C6-O7 70°; C5-C6-S8-C9 178°; C6-S8-C9-S10 78°; S8-C9-S10-H24 -71°   1.20
3          C1-C2-C5-C6 -179°; C2-C5-C6-O7 -3°; C5-C6-S8-C9 179°; C6-S8-C9-S10 -76°; S8-C9-S10-H24 73°  4.81
4          C1-C2-C5-C6 178°; C2-C5-C6-O7 72°; C5-C6-S8-C9 178°; C6-S8-C9-S10 178°; S8-C9-S10-H24 67°   8.75
5          C1-C2-C5-C6 54°; C2-C5-C6-O7 64°; C5-C6-S8-C9 -178°; C6-S8-C9-S10 92°; S8-C9-S10-H24 -175°  11.31